Bond strengths (computed, gas phase, 298.15 K, ±0.6 kcal/mol):

CCCc1cccc(O)c1:

bond: radicals formed | bond dissociation enthalpy (kcal/mol)
C-H: CCCc1[c]ccc(O)c1 + hydrogen atom ([H]) | 113.6
C-H: CCCc1cc[c]c(O)c1 + hydrogen atom ([H]) | 113.5
C-H: CCCc1[c]c(O)ccc1 + hydrogen atom ([H]) | 113.1
C-H: CCCc1c[c]cc(O)c1 + hydrogen atom ([H]) | 112.5
C-O: CCCc1c[c]ccc1 + hydroxyl radical ([OH]) | 111.3
C-C: [CH2]CC + Oc1c[c]ccc1 | 102.8
C-H: [CH2]CCc1cccc(O)c1 + hydrogen atom ([H]) | 101.5
C-H: C[CH]Cc1cccc(O)c1 + hydrogen atom ([H]) | 99.1
C-C: methyl radical ([CH3]) + [CH2]Cc1cccc(O)c1 | 89.9
C-H: CC[CH]c1cccc(O)c1 + hydrogen atom ([H]) | 88.2
O-H: CCCc1cccc([O])c1 + hydrogen atom ([H]) | 87.3
C-C: ethyl radical ([CH2]C) + [CH2]c1cccc(O)c1 | 76.8

CCCc1cccc(S)c1:

C-H: CCCc1[c]ccc(S)c1 + hydrogen atom ([H]) | 113.2
C-H: CCCc1cc[c]c(S)c1 + hydrogen atom ([H]) | 113.1
C-H: CCCc1[c]c(S)ccc1 + hydrogen atom ([H]) | 112.7
C-H: CCCc1c[c]cc(S)c1 + hydrogen atom ([H]) | 112.4
C-C: [CH2]CC + Sc1c[c]ccc1 | 102.9
C-H: [CH2]CCc1cccc(S)c1 + hydrogen atom ([H]) | 101.5
C-H: C[CH]Cc1cccc(S)c1 + hydrogen atom ([H]) | 99.0
C-C: methyl radical ([CH3]) + [CH2]Cc1cccc(S)c1 | 90.1
C-H: CC[CH]c1cccc(S)c1 + hydrogen atom ([H]) | 88.3
C-S: CCCc1c[c]ccc1 + sulfanyl radical ([SH]) | 87.7
S-H: CCCc1cccc([S])c1 + hydrogen atom ([H]) | 80.2
C-C: ethyl radical ([CH2]C) + [CH2]c1cccc(S)c1 | 77.0

CCc1cccc(CCBr)c1:

C-H: CCc1cc[c]c(CCBr)c1 + hydrogen atom ([H]) | 113.0
C-H: CCc1[c]ccc(CCBr)c1 + hydrogen atom ([H]) | 112.9
C-H: CCc1[c]c(CCBr)ccc1 + hydrogen atom ([H]) | 112.5
C-H: CCc1c[c]cc(CCBr)c1 + hydrogen atom ([H]) | 112.5
C-C: ethyl radical ([CH2]C) + BrCCc1c[c]ccc1 | 102.3
C-H: [CH2]Cc1cccc(CCBr)c1 + hydrogen atom ([H]) | 101.8
C-C: CCc1c[c]ccc1 + [CH2]CBr | 100.8
C-H: CCc1cccc(C[CH]Br)c1 + hydrogen atom ([H]) | 99.2
C-H: C[CH]c1cccc(CCBr)c1 + hydrogen atom ([H]) | 87.9
C-H: CCc1cccc([CH]CBr)c1 + hydrogen atom ([H]) | 86.7
C-C: [CH2]c1cccc(CC)c1 + [CH2]Br | 78.1
C-C: methyl radical ([CH3]) + [CH2]c1cccc(CCBr)c1 | 77.7
C-Br: [CH2]Cc1cccc(CC)c1 + bromine atom ([Br]) | 71.9

CCc1cccc(CCC#N)c1:

C-C: [CH2]Cc1cccc(CC)c1 + [C]#N | 121.8
C-H: CCc1[c]ccc(CCC#N)c1 + hydrogen atom ([H]) | 112.9
C-H: CCc1[c]c(CCC#N)ccc1 + hydrogen atom ([H]) | 112.8
C-H: CCc1cc[c]c(CCC#N)c1 + hydrogen atom ([H]) | 112.7
C-H: CCc1c[c]cc(CCC#N)c1 + hydrogen atom ([H]) | 112.5
C-C: CCc1c[c]ccc1 + [CH2]CC#N | 104.2
C-C: ethyl radical ([CH2]C) + N#CCCc1c[c]ccc1 | 102.8
C-H: [CH2]Cc1cccc(CCC#N)c1 + hydrogen atom ([H]) | 101.9
C-H: CCc1cccc(C[CH]C#N)c1 + hydrogen atom ([H]) | 93.6
C-H: CCc1cccc([CH]CC#N)c1 + hydrogen atom ([H]) | 89.6
C-H: C[CH]c1cccc(CCC#N)c1 + hydrogen atom ([H]) | 87.5
C-C: methyl radical ([CH3]) + [CH2]c1cccc(CCC#N)c1 | 78.0
C-C: [CH2]c1cccc(CC)c1 + [CH2]C#N | 71.6

CCc1cccc(CCC(C)=O)c1:

C-H: CCc1[c]ccc(CCC(C)=O)c1 + hydrogen atom ([H]) | 112.7
C-H: CCc1cc[c]c(CCC(C)=O)c1 + hydrogen atom ([H]) | 112.5
C-H: CCc1[c]c(CCC(C)=O)ccc1 + hydrogen atom ([H]) | 112.4
C-H: CCc1c[c]cc(CCC(C)=O)c1 + hydrogen atom ([H]) | 112.3
C-C: CCc1c[c]ccc1 + [CH2]CC(C)=O | 103.1
C-C: ethyl radical ([CH2]C) + CC(=O)CCc1c[c]ccc1 | 102.2
C-H: [CH2]Cc1cccc(CCC(C)=O)c1 + hydrogen atom ([H]) | 102.2
C-H: [CH2]C(=O)CCc1cccc(CC)c1 + hydrogen atom ([H]) | 96.4
C-H: CCc1cccc(C[CH]C(C)=O)c1 + hydrogen atom ([H]) | 92.2
C-H: CCc1cccc([CH]CC(C)=O)c1 + hydrogen atom ([H]) | 88.7
C-H: C[CH]c1cccc(CCC(C)=O)c1 + hydrogen atom ([H]) | 87.6
C-C: CCc1cccc(CC[C]=O)c1 + methyl radical ([CH3]) | 84.7
C-C: [CH2]Cc1cccc(CC)c1 + acetyl radical (C[C]=O) | 84.7
C-C: methyl radical ([CH3]) + [CH2]c1cccc(CCC(C)=O)c1 | 77.7
C-C: [CH2]c1cccc(CC)c1 + [CH2]C(C)=O | 72.6

CCc1cccc(CCC(C)C)c1:

C-H: CCc1[c]ccc(CCC(C)C)c1 + hydrogen atom ([H]) | 112.8
C-H: CCc1cc[c]c(CCC(C)C)c1 + hydrogen atom ([H]) | 112.6
C-H: CCc1c[c]cc(CCC(C)C)c1 + hydrogen atom ([H]) | 112.3
C-H: CCc1[c]c(CCC(C)C)ccc1 + hydrogen atom ([H]) | 112.1
C-C: CCc1c[c]ccc1 + [CH2]CC(C)C | 102.8
C-C: ethyl radical ([CH2]C) + CC(C)CCc1c[c]ccc1 | 102.1
C-H: [CH2]Cc1cccc(CCC(C)C)c1 + hydrogen atom ([H]) | 101.7
C-H: [CH2]C(C)CCc1cccc(CC)c1 + hydrogen atom ([H]) | 101.4
C-H: CCc1cccc(C[CH]C(C)C)c1 + hydrogen atom ([H]) | 99.3
C-H: CCc1cccc(CC[C](C)C)c1 + hydrogen atom ([H]) | 96.3
C-C: C[CH]CCc1cccc(CC)c1 + methyl radical ([CH3]) | 88.5
C-C: [CH2]Cc1cccc(CC)c1 + isopropyl radical (C[CH]C) | 88.1
C-H: CCc1cccc([CH]CC(C)C)c1 + hydrogen atom ([H]) | 87.5
C-H: C[CH]c1cccc(CCC(C)C)c1 + hydrogen atom ([H]) | 87.4
C-C: methyl radical ([CH3]) + [CH2]c1cccc(CCC(C)C)c1 | 77.5
C-C: [CH2]c1cccc(CC)c1 + [CH2]C(C)C | 77.4

CCc1cccc(CCC(F)(F)F)c1:

C-F: CCc1cccc(CC[C](F)F)c1 + fluorine atom ([F]) | 127.7
C-H: CCc1cc[c]c(CCC(F)(F)F)c1 + hydrogen atom ([H]) | 112.9
C-H: CCc1[c]ccc(CCC(F)(F)F)c1 + hydrogen atom ([H]) | 112.9
C-H: CCc1c[c]cc(CCC(F)(F)F)c1 + hydrogen atom ([H]) | 112.6
C-H: CCc1[c]c(CCC(F)(F)F)ccc1 + hydrogen atom ([H]) | 112.5
C-C: CCc1c[c]ccc1 + [CH2]CC(F)(F)F | 103.5
C-H: CCc1cccc(C[CH]C(F)(F)F)c1 + hydrogen atom ([H]) | 102.4
C-C: ethyl radical ([CH2]C) + FC(F)(F)CCc1c[c]ccc1 | 102.4
C-C: [CH2]Cc1cccc(CC)c1 + F[C](F)F | 102.1
C-H: [CH2]Cc1cccc(CCC(F)(F)F)c1 + hydrogen atom ([H]) | 101.8
C-H: CCc1cccc([CH]CC(F)(F)F)c1 + hydrogen atom ([H]) | 89.0
C-H: C[CH]c1cccc(CCC(F)(F)F)c1 + hydrogen atom ([H]) | 87.4
C-C: [CH2]c1cccc(CC)c1 + [CH2]C(F)(F)F | 81.1
C-C: methyl radical ([CH3]) + [CH2]c1cccc(CCC(F)(F)F)c1 | 77.6

CCc1cccc(CCC(N)=O)c1:

C-H: CCc1[c]ccc(CCC(N)=O)c1 + hydrogen atom ([H]) | 112.7
C-H: CCc1cc[c]c(CCC(N)=O)c1 + hydrogen atom ([H]) | 112.5
C-H: CCc1c[c]cc(CCC(N)=O)c1 + hydrogen atom ([H]) | 112.5
C-H: CCc1[c]c(CCC(N)=O)ccc1 + hydrogen atom ([H]) | 112.5
N-H: CCc1cccc(CCC([NH])=O)c1 + hydrogen atom ([H]) | 112.3
C-C: CCc1c[c]ccc1 + [CH2]CC(N)=O | 103.8
C-C: ethyl radical ([CH2]C) + NC(=O)CCc1c[c]ccc1 | 102.3
C-H: [CH2]Cc1cccc(CCC(N)=O)c1 + hydrogen atom ([H]) | 102.0
C-N: CCc1cccc(CC[C]=O)c1 + amino radical ([NH2]) | 99.2
C-H: CCc1cccc(C[CH]C(N)=O)c1 + hydrogen atom ([H]) | 94.7
C-C: [CH2]Cc1cccc(CC)c1 + N[C]=O | 88.8
C-H: CCc1cccc([CH]CC(N)=O)c1 + hydrogen atom ([H]) | 88.2
C-H: C[CH]c1cccc(CCC(N)=O)c1 + hydrogen atom ([H]) | 87.4
C-C: methyl radical ([CH3]) + [CH2]c1cccc(CCC(N)=O)c1 | 77.7
C-C: [CH2]c1cccc(CC)c1 + [CH2]C(N)=O | 75.4